Enthalpies of isomers, calculated (gas phase, 298.15 K):

C13H18N6OS (±1.3 kJ/mol):

isomer: relative enthalpy (kJ/mol)
CC(=O)[C@H](C[C@@H](C)c1ncnnc1N(C)C)c1csnn1: 0.0
CC(=O)[C@H](C[C@H](C)c1ncnnc1N(C)C)c1csnn1: 3.2

C12H20O (±1 kJ/mol):

C=C[C@H](CO)C[C@H](C=C)C1CCC1: 0.0
C=C[C@H](CO)C[C@@H](C=C)C1CCC1: 4.1

C10H19NS (±0.9 kJ/mol):

CS[C@]12CCCC[C@@]1(CN)CC2: 0.0
CS[C@]12CCCC[C@]1(CN)CC2: 56.3

C6H9NO3S (±0.9 kJ/mol):

C[S@](=O)/C=C\[C@@H](C=O)C(N)=O: 0.0
C[S@](=O)/C=C\[C@H](C=O)C(N)=O: 2.7
C[S@](=O)/C=C/[C@@H](C=O)C(N)=O: 11.7
C[S@](=O)/C=C/[C@H](C=O)C(N)=O: 12.8

C3H9O4P (±1.5 kJ/mol):

CC(C)OP(=O)(O)O: 0.0
CCCOP(=O)(O)O: 17.7
C[C@H](O)CP(=O)(O)O: 64.8
C[C@H](CO)P(=O)(O)O: 79.9
COP(=O)(OC)OC: 130.5

C12H11NO4 (±3 kJ/mol):

O=C(O)C[C@H]1C(=O)NC(=O)[C@@H]1c1ccccc1: 0.0
CC(=O)O[C@H]1C(=O)NC(=O)[C@@H]1c1ccccc1: 50.2
COC(=O)c1cc2cccc(C(=O)OC)c2[nH]1: 78.5
COC(=O)c1cc2cccc(OC(C)=O)c2[nH]1: 97.2
CC(=O)Oc1cc2cccc(OC(C)=O)c2[nH]1: 108.2
CC(=O)[C@H]1C(=O)NC(=O)[C@@H]1Oc1ccccc1: 122.5
COc1ccc([C@H]2C(=O)NC(=O)[C@@H]2C=O)cc1: 146.0
O=C1NC(=O)[C@H](Oc2ccccc2)[C@H]1[C@H]1CO1: 241.6
C=CC(=O)CCC(=O)c1ccc([N+](=O)[O-])cc1: 481.3
C=CCC(=O)CC(=O)c1ccc([N+](=O)[O-])cc1: 494.9
C=C/C=C(/C(=O)CO)c1ccc([N+](=O)[O-])cc1: 530.0
C=C/C=C(/OC)C(=O)c1ccc([N+](=O)[O-])cc1: 578.3

C15H25NO2 (±3 kJ/mol):

O=C(O[C@H]1CCC[C@H]2CCCN[C@@H]21)C1CCCC1: 0.0
O=C(N[C@H]1CO[C@@H]2CCCC[C@H]21)C1CCCCC1: 11.5
NC(=O)[C@H]1CCC[C@H]2[C@@H](CC[C@H]3CCOC[C@H]32)C1: 14.6
CC(=O)N[C@H]1CCC[C@]23CCOC[C@@H]2CCC[C@H]13: 22.8
O=C(C1CCCCC1)[C@H]1NCC[C@H]2CCOC[C@@H]21: 101.6
C=C[C@H]1CCC[C@@H](C[C@H]2CCN[C@H]2C(=O)OC)C1: 107.5
O=C(O[C@H]1CCC[C@H]2CCCCCC[C@H]21)[C@@H]1CN1: 132.7
C[C@H]1[C@H](Oc2cocc2N)CCC[C@H]1C(C)(C)C: 159.6
CN[C@H]1[C@H](C=O)CCC[C@H]1/C=C\[C@H]1CCCOC1: 190.8
C#C[C@H](C(C)(C)C)[C@]1(C(=O)OC)CCNC[C@H]1C: 233.1
CC(=O)[C@]12CCC[C@H](NO)[C@]13CCCCC[C@@H]3C2: 263.1
C(=N/OC[C@]12CCC[C@H]1CCCCO2)/C1CCC1: 357.8

C14H19N3 (±3 kJ/mol):

CNc1ccccc1Cc1[nH]c(C)c(N)c1C: 0.0
CC(C)(C)c1ccccc1Cc1[nH]ncc1N: 51.6
C(=N\c1cccnn1)/[C@]12CCCC[C@H]1CCC2: 115.4
c1ccc(/N=N/[C@H]2CC[C@@H]3NCC[C@@H]3C2)cc1: 125.6
C#C[C@H]1CCN[C@@H]([C@@H](C)c2cc(N)ccn2)C1: 141.1
C(=N\[C@H]1CCCCC[C@H]2C[C@@H]21)/c1ccncn1: 163.2